Enthalpies of isomers (computed, isolated molecules, 298.15 K)

C10H14O2 (±2 kJ/mol)

| isomer | enthalpy above the lowest of these (kJ/mol) |
| --- | --- |
| CC(C)[C@@H]1C=C[C@H](C(=O)O)C=C1 | 0.0 |
| CCOc1ccc(CCO)cc1 | 21.8 |
| COC[C@H](OC)c1ccccc1 | 89.4 |
| C=C(C)CC(=O)C(=O)CC(=C)C | 102.6 |
| C#CC[C@H]1COC(=O)[C@@H]1C(C)C | 109.4 |
| CC#CCC(=O)/C=C(\O)C(C)C | 125.0 |
| C=CC/C=C/[C@H]1C[C@H]1OC(C)=O | 156.8 |
| C=C(C)/C=C/OCC(=C)C(C)=O | 162.4 |
| C#CC[C@H](CC=O)CCC(C)=O | 167.5 |
| C#C[C@H](C=C)OC(=O)CC(C)C | 188.9 |
| C=C[C@H](OC/C=C/C=O)C(=C)C | 213.5 |
| C=C[C@H](COC)O/C=C\C#CC | 341.1 |

C9H13F3N2O3 (±1.1 kJ/mol)

| isomer | enthalpy above the lowest of these (kJ/mol) |
| --- | --- |
| CC(=O)[C@H]1CCN[C@@](N)(C=O)[C@@H]1OC(F)(F)F | 0.0 |
| CC(=O)[C@H]1CCN[C@](N)(C=O)[C@H]1OC(F)(F)F | 6.0 |
| CC(=O)[C@H]1CCN[C@@](N)(C=O)[C@H]1OC(F)(F)F | 6.5 |
| CC(=O)[C@H]1CCN[C@](N)(C=O)[C@@H]1OC(F)(F)F | 9.1 |

C4H9BO4 (±0.8 kJ/mol)

| isomer | enthalpy above the lowest of these (kJ/mol) |
| --- | --- |
| OCC[C@H]1O[C@@H]1B(O)O | 0.0 |
| OCC[C@H]1O[C@H]1B(O)O | 0.3 |

C14H20N2O5S2 (±4 kJ/mol)

| isomer | enthalpy above the lowest of these (kJ/mol) |
| --- | --- |
| CC(=O)N[C@H]1C[C@@H](O)C[C@H]([C@@H](O)c2ccccc2S(N)(=O)=O)S1 | 0.0 |
| O=S(=O)(c1nc2c(o1)CCC2)[C@]12CNCS[C@@H]1OCCCOC2 | 334.6 |